**Reaction enthalpies from bond strengths (calculated, gas phase, 298.15 K, bond dissociation enthalpies in kJ/mol, ±2 kJ/mol)**

CC(C)(C)c1nc(C(=O)O)cs1 + C (methane) -> CC (ethane) + CC(C)c1nc(C(=O)O)cs1: ΔH 21.1 kJ/mol
  broken: C-C in CC(C)(C)c1nc(C(=O)O)cs1 308.0, C-H in C (methane) 438.0
  formed: C-C in CC (ethane) 376.5, C-H in CC(C)c1nc(C(=O)O)cs1 348.4

CC(C)(C)c1nc(C(N)=O)cs1 + [H][H] (hydrogen) -> NC=O (formamide) + CC(C)(C)c1nccs1: ΔH 10.2 kJ/mol
  broken: C-C in CC(C)(C)c1nc(C(N)=O)cs1 442.9, H-H in [H][H] (hydrogen) 435.4
  formed: C-H in NC=O (formamide) 392.6, C-H in CC(C)(C)c1nccs1 475.5

CC(C)(C)c1nc(CO)cs1 + N (ammonia) -> NO (hydroxylamine) + Cc1csc(C(C)(C)C)n1: ΔH 147.9 kJ/mol
  broken: O-C in CC(C)(C)c1nc(CO)cs1 343.6, N-H in N (ammonia) 448.6
  formed: O-N in NO (hydroxylamine) 265.9, C-H in Cc1csc(C(C)(C)C)n1 378.4

CC(C)(C)c1nc(O)cs1 + Cl (hydrogen chloride) -> CC(C)(Cl)c1nc(O)cs1 + C (methane): ΔH 14.7 kJ/mol
  broken: C-C in CC(C)(C)c1nc(O)cs1 297.5, Cl-H in Cl (hydrogen chloride) 431.1
  formed: C-Cl in CC(C)(Cl)c1nc(O)cs1 275.9, C-H in C (methane) 438.0